**Conformers, computed (gas phase, atoms numbered as in the SMILES, hydrogens last, ±0.4 kJ/mol)**

CC/N=C\c1ccncc1:

conformer	shape	energy above the lowest (kJ/mol)
1	C1-C2-N3-C4 -143°; N3-C4-C5-C6 -42°	0.00
2	C1-C2-N3-C4 -138°; N3-C4-C5-C6 -46°	0.10
3	C1-C2-N3-C4 -113°; N3-C4-C5-C6 -134°	0.23

CN(C)/C=N\C[S@](C)=O:

conformer	shape	energy above the lowest (kJ/mol)
1	C1-N2-C4-N5 170°; C4-N5-C6-S7 98°; N5-C6-S7-C8 48°	0.00
2	C1-N2-C4-N5 -171°; C4-N5-C6-S7 -99°; N5-C6-S7-C8 -174°	6.71
3	C1-N2-C4-N5 -165°; C4-N5-C6-S7 -94°; N5-C6-S7-C8 -63°	6.73
4	C1-N2-C4-N5 20°; C4-N5-C6-S7 178°; N5-C6-S7-C8 -64°	8.91

CN(C)C/N=C/C(=O)O:

conformer	shape	energy above the lowest (kJ/mol)
1	C1-N2-C4-N5 64°; N2-C4-N5-C6 123°; N5-C6-C7-O8 180°; C6-C7-O9-H19 -1°; hydrogen bond O9-H···N5 2.04 Å	0.00
2	C1-N2-C4-N5 -81°; N2-C4-N5-C6 -10°; N5-C6-C7-O8 -179°; C6-C7-O9-H19 0°; hydrogen bond O9-H···N5 2.03 Å	0.34
3	C1-N2-C4-N5 63°; N2-C4-N5-C6 180°; N5-C6-C7-O8 180°; C6-C7-O9-H19 0°; hydrogen bond O9-H···N5 2.04 Å	3.43
4	C1-N2-C4-N5 67°; N2-C4-N5-C6 133°; N5-C6-C7-O8 -178°; C6-C7-O9-H19 0°; hydrogen bond O9-H···N5 2.04 Å	6.30
5	C1-N2-C4-N5 63°; N2-C4-N5-C6 -180°; N5-C6-C7-O8 180°; C6-C7-O9-H19 180°	14.96

CN(C)C/N=C\C(=O)O:

conformer	shape	energy above the lowest (kJ/mol)
1	C1-N2-C4-N5 -176°; N2-C4-N5-C6 70°; N5-C6-C7-O8 142°; C6-C7-O9-H19 2°; hydrogen bond O9-H···N2 1.68 Å	0.00
2	C1-N2-C4-N5 -64°; N2-C4-N5-C6 179°; N5-C6-C7-O8 0°; C6-C7-O9-H19 180°	6.75
3	C1-N2-C4-N5 65°; N2-C4-N5-C6 171°; N5-C6-C7-O8 5°; C6-C7-O9-H19 -180°	11.51
4	C1-N2-C4-N5 77°; N2-C4-N5-C6 47°; N5-C6-C7-O8 59°; C6-C7-O9-H19 -177°	14.07